Reaction enthalpies from bond strengths (calculated, gas phase, 298.15 K, bond dissociation enthalpies in kcal/mol, ±0.6 kcal/mol)

C#Cc1cccc(S(=O)(=O)NCS)c1 + hydrogen ([H][H]) -> C#Cc1cccc(S(N)(=O)=O)c1 + methanethiol (CS): ΔH -14.1 kcal/mol
  broken: N-C in C#Cc1cccc(S(=O)(=O)NCS)c1 82.7, H-H in hydrogen ([H][H]) 104.1
  formed: N-H in C#Cc1cccc(S(N)(=O)=O)c1 106.1, C-H in methanethiol (CS) 94.8